**Reaction thermochemistry (calculated, isolated molecules, 298.15 K, ±0.8 kcal/mol)**

reaction: heat of reaction (kcal/mol), Gibbs energy of reaction (kcal/mol)
COc1ccc(COC(=O)OC[N+](=O)[O-])cc1 + 3 [H][H] → COc1ccc(COC(=O)OCN)cc1 + 2 O: -110.9, -108.1
CP(C)COC(=O)OCc1ccco1 + ClCl → CP(C)C(Cl)OC(=O)OCc1ccco1 + Cl: -28.8, -28.2
CS(=O)(=O)COC(=O)OCC1CCC1 + O → CS(=O)(=O)CO + O=C(O)OCC1CCC1: -1.1, -3.5